# Calculated enthalpies of isomers (gas phase, 298.15 K, ±0.3 kcal/mol)

## C15H28S

isomer,enthalpy above the lowest of these (kcal/mol)
CC(C)[C@@H]1C[C@H]2CCCCCC[C@@H]2CCS1,2.5
CC(C)[C@@H]1C[C@H]2CCCCCC[C@H]2CCS1,1.7
CC(C)[C@@H]1C[C@@H]2CCCCCC[C@H]2CCS1,0.6
CC(C)[C@@H]1C[C@@H]2CCCCCC[C@@H]2CCS1,0.0

## C16H18N4O

isomer,enthalpy above the lowest of these (kcal/mol)
C(=N/c1cccc2cnncc12)/N1CC[C@@H]2CCCO[C@H]21,8.6
C(=N\c1cccc2cnncc12)/N1CC[C@@H]2CCCO[C@H]21,4.4
C(=N/c1cccc2cnncc12)/N1CC[C@@H]2CCCO[C@@H]21,4.2
C(=N\c1cccc2cnncc12)/N1CC[C@@H]2CCCO[C@@H]21,0.0

## C9H16N2O

isomer,enthalpy above the lowest of these (kcal/mol)
CC(=O)[C@@H]1C[C@H]2NCC[C@@H]2CN1,2.6
CC(=O)[C@@H]1C[C@@H]2NCC[C@H]2CN1,2.2
CC(=O)[C@@H]1C[C@@H]2NCC[C@@H]2CN1,0.7
CC(=O)[C@@H]1C[C@H]2NCC[C@H]2CN1,0.0